## Computed conformers of N#Cc1ccc([C@H]2CC[C@H](c3ccco3)C2)cc1 (gas phase, atoms numbered as in the SMILES, hydrogens last, from a machine-learned potential, ±0.1 kcal/mol)

{"conformer": "1", "shape": "C5-C6-C7-C8 -61°; C9-C10-C11-C12 116°", "delta_e_kcal_per_mol": 0.00}
{"conformer": "2", "shape": "C5-C6-C7-C8 -56°; C9-C10-C11-C12 5°", "delta_e_kcal_per_mol": 0.03}
{"conformer": "3", "shape": "C5-C6-C7-C8 114°; C9-C10-C11-C12 123°", "delta_e_kcal_per_mol": 0.11}
{"conformer": "4", "shape": "C5-C6-C7-C8 -1°; C9-C10-C11-C12 121°", "delta_e_kcal_per_mol": 0.45}
{"conformer": "5", "shape": "C5-C6-C7-C8 164°; C9-C10-C11-C12 119°", "delta_e_kcal_per_mol": 0.47}